Bond strengths of C[Si](C)(C)COCOCCF, calculated (gas phase, 298.15 K, ±2 kJ/mol):

bond: radicals formed, bond dissociation enthalpy (kJ/mol)
C-O: [CH2][Si](C)(C)C + [O]COCCF, 332.2
C-O: C[Si](C)(C)C[O] + [CH2]OCCF, 334.1
C-Si: C[Si](C)C + [CH2]OCOCCF, 354.6
C-O: C[Si](C)(C)COC[O] + [CH2]CF, 355.4
C-C: [CH2]OCOC[Si](C)(C)C + [CH2]F, 370.6
C-O: [CH2]OC[Si](C)(C)C + [O]CCF, 374.7
C-H: C[Si](C)(C)[CH]OCOCCF + [H] (hydrogen atom), 384.3
C-Si: [CH3] (methyl radical) + C[Si](C)COCOCCF, 388.0
C-H: C[Si](C)(C)COCO[CH]CF + [H] (hydrogen atom), 395.6
C-H: C[Si](C)(C)CO[CH]OCCF + [H] (hydrogen atom), 407.2
C-H: C[Si](C)(C)COCOC[CH]F + [H] (hydrogen atom), 421.9
C-H: [CH2][Si](C)(C)COCOCCF + [H] (hydrogen atom), 424.4
C-F: [CH2]COCOC[Si](C)(C)C + [F] (fluorine atom), 469.4